# Isomers of C9H16O2S, computed (isolated molecules, 298.15 K, machine-learned potential, ±0.01 eV)

isomer	ΔH relative to the lowest isomer listed (eV)
CS(=O)(=O)[C@@H]1CCCC[C@H]2C[C@H]21	0.000
CS(=O)(=O)[C@@H]1CCCC[C@@H]2C[C@@H]21	0.093
CS(=O)(=O)[C@@H]1CCCC[C@H]2C[C@@H]21	0.495
CS(=O)(=O)[C@@H]1CCCC[C@@H]2C[C@H]21	0.466